# Conformers (computed, gas phase, atoms numbered as in the SMILES, hydrogens last, from a machine-learned potential, ±0.004 eV)

## CS(=O)(=O)/C=C/C=C\CCO

conformer: shape | energy above the lowest (eV)
1: C1-S2-C5-C6 -113°; C5-C6-C7-C8 180°; C7-C8-C9-C10 -125°; C8-C9-C10-O11 -62°; C9-C10-O11-H23 178° | 0.000
2: C1-S2-C5-C6 -112°; C5-C6-C7-C8 -175°; C7-C8-C9-C10 91°; C8-C9-C10-O11 -66°; C9-C10-O11-H23 -72° | 0.015
3: C1-S2-C5-C6 113°; C5-C6-C7-C8 -179°; C7-C8-C9-C10 113°; C8-C9-C10-O11 173°; C9-C10-O11-H23 69° | 0.021
4: C1-S2-C5-C6 -114°; C5-C6-C7-C8 179°; C7-C8-C9-C10 97°; C8-C9-C10-O11 174°; C9-C10-O11-H23 65° | 0.023
5: C1-S2-C5-C6 114°; C5-C6-C7-C8 -180°; C7-C8-C9-C10 -105°; C8-C9-C10-O11 -174°; C9-C10-O11-H23 -66° | 0.024

## CS(=O)(=O)/C=C\C=C/CCO

1: C1-S2-C5-C6 83°; C5-C6-C7-C8 -176°; C7-C8-C9-C10 95°; C8-C9-C10-O11 -64°; C9-C10-O11-H23 61° | 0.000
2: C1-S2-C5-C6 -78°; C5-C6-C7-C8 175°; C7-C8-C9-C10 126°; C8-C9-C10-O11 63°; C9-C10-O11-H23 -176° | 0.050
3: C1-S2-C5-C6 74°; C5-C6-C7-C8 -172°; C7-C8-C9-C10 119°; C8-C9-C10-O11 62°; C9-C10-O11-H23 -178° | 0.057
4: C1-S2-C5-C6 78°; C5-C6-C7-C8 -173°; C7-C8-C9-C10 110°; C8-C9-C10-O11 176°; C9-C10-O11-H23 179° | 0.060
5: C1-S2-C5-C6 -81°; C5-C6-C7-C8 174°; C7-C8-C9-C10 -96°; C8-C9-C10-O11 -59°; C9-C10-O11-H23 70° | 0.072

## CS(=O)(=O)/C=C\C=C\CCO

1: C1-S2-C5-C6 -83°; C5-C6-C7-C8 177°; C7-C8-C9-C10 107°; C8-C9-C10-O11 -64°; C9-C10-O11-H23 54° | 0.000
2: C1-S2-C5-C6 92°; C5-C6-C7-C8 174°; C7-C8-C9-C10 10°; C8-C9-C10-O11 68°; C9-C10-O11-H23 -73° | 0.018
3: C1-S2-C5-C6 -89°; C5-C6-C7-C8 177°; C7-C8-C9-C10 -116°; C8-C9-C10-O11 -176°; C9-C10-O11-H23 -176° | 0.034
4: C1-S2-C5-C6 94°; C5-C6-C7-C8 -179°; C7-C8-C9-C10 111°; C8-C9-C10-O11 62°; C9-C10-O11-H23 -80° | 0.039
5: C1-S2-C5-C6 -84°; C5-C6-C7-C8 176°; C7-C8-C9-C10 115°; C8-C9-C10-O11 175°; C9-C10-O11-H23 177° | 0.042

## CS(=O)(=O)/C=C/C=C/CCl

1: C1-S2-C5-C6 -112°; C5-C6-C7-C8 -180°; C7-C8-C9-Cl10 -116° | 0.000
2: C1-S2-C5-C6 -113°; C5-C6-C7-C8 -179°; C7-C8-C9-Cl10 117° | 0.009

## CS(=O)(=O)/C=C\C=C\CCl

1: C1-S2-C5-C6 -99°; C5-C6-C7-C8 179°; C7-C8-C9-Cl10 117° | 0.000
2: C1-S2-C5-C6 -104°; C5-C6-C7-C8 178°; C7-C8-C9-Cl10 -120° | 0.013
3: C1-S2-C5-C6 -179°; C5-C6-C7-C8 -177°; C7-C8-C9-Cl10 121° | 0.085
4: C1-S2-C5-C6 -180°; C5-C6-C7-C8 180°; C7-C8-C9-Cl10 0° | 0.140
5: C1-S2-C5-C6 54°; C5-C6-C7-C8 36°; C7-C8-C9-Cl10 111° | 0.169

## CS(=O)(=O)/C=C/C=C/CF

1: C1-S2-C5-C6 112°; C5-C6-C7-C8 -180°; C7-C8-C9-F10 -1° | 0.000
2: C1-S2-C5-C6 -113°; C5-C6-C7-C8 179°; C7-C8-C9-F10 -124° | 0.026
3: C1-S2-C5-C6 -112°; C5-C6-C7-C8 34°; C7-C8-C9-F10 3° | 0.125